Enthalpies of isomers (calculated, isolated molecules, 298.15 K, ±0.3 kcal/mol)

C10H12S

isomer,relative enthalpy (kcal/mol)
CC/C=C\c1cccc(S)c1,1.9
CC/C=C/c1cccc(S)c1,0.0

C14H23BF3NO3S

isomer,relative enthalpy (kcal/mol)
OB(O)[C@@]1(C(F)(F)F)CC[C@H](N[C@@H]2CS[C@@H]3CCCO[C@H]3C2)C1,3.5
OB(O)[C@@]1(C(F)(F)F)CC[C@@H](N[C@H]2CS[C@H]3CCCO[C@H]3C2)C1,3.5
OB(O)[C@@]1(C(F)(F)F)CC[C@@H](N[C@@H]2CS[C@H]3CCCO[C@H]3C2)C1,0.6
OB(O)[C@@]1(C(F)(F)F)CC[C@@H](N[C@@H]2CS[C@H]3CCCO[C@@H]3C2)C1,0.0